**Deprotonation enthalpies of COc1ccc(OC(C)=O)o1, calculated (isolated molecules, 298.15 K, ±2 kJ/mol)**

| ion formed | atom | deprotonation enthalpy (kJ/mol) |
| --- | --- | --- |
| [CH2-]C(=O)Oc1ccc(OC)o1 | C | 1510.9 |